# Conformers, calculated (gas phase, atoms numbered as in the SMILES, hydrogens last, from a machine-learned potential, ±0.004 eV)

## CC/C(Cc1ccc([N+](=O)[O-])cc1)=N\C

conformer,shape,ΔE (eV)
1,C1-C2-C3-C4 102°; C2-C3-C4-C5 -65°; C3-C4-C5-C6 -72°; C7-C8-N9-O10 179°,0.000
2,C1-C2-C3-C4 87°; C2-C3-C4-C5 76°; C3-C4-C5-C6 -117°; C7-C8-N9-O10 -179°,0.007
3,C1-C2-C3-C4 -88°; C2-C3-C4-C5 -76°; C3-C4-C5-C6 -64°; C7-C8-N9-O10 0°,0.008
4,C1-C2-C3-C4 -87°; C2-C3-C4-C5 172°; C3-C4-C5-C6 -91°; C7-C8-N9-O10 -180°,0.061

## CCC/C(=N/C)C(F)(F)F

conformer,shape,ΔE (eV)
1,C1-C2-C3-C4 179°; C2-C3-C4-N5 0°; C3-C4-C7-F8 1°,0.000
2,C1-C2-C3-C4 179°; C2-C3-C4-N5 -103°; C3-C4-C7-F8 7°,0.013
3,C1-C2-C3-C4 61°; C2-C3-C4-N5 -108°; C3-C4-C7-F8 -107°,0.018
4,C1-C2-C3-C4 -64°; C2-C3-C4-N5 -81°; C3-C4-C7-F8 -123°,0.059

## CCC/C(=N\C)C(F)(F)F

conformer,shape,ΔE (eV)
1,C1-C2-C3-C4 179°; C2-C3-C4-N5 80°; C3-C4-C7-F8 175°,0.000
2,C1-C2-C3-C4 -60°; C2-C3-C4-N5 -69°; C3-C4-C7-F8 -55°,0.036
3,C1-C2-C3-C4 -62°; C2-C3-C4-N5 111°; C3-C4-C7-F8 -156°,0.045

## CCC/C(=N\C)[N+](=O)[O-]

conformer,shape,ΔE (eV)
1,C1-C2-C3-C4 63°; C2-C3-C4-N5 -116°; C3-C4-N7-O8 -138°,0.000
2,C1-C2-C3-C4 -179°; C2-C3-C4-N5 -98°; C3-C4-N7-O8 -173°,0.001
3,C1-C2-C3-C4 179°; C2-C3-C4-N5 108°; C3-C4-N7-O8 -28°,0.001
4,C1-C2-C3-C4 -60°; C2-C3-C4-N5 -73°; C3-C4-N7-O8 -20°,0.027

## CCC/C(=N/C)c1ccc(Cl)cc1

conformer,shape,ΔE (eV)
1,C1-C2-C3-C4 64°; C2-C3-C4-N5 -116°; C3-C4-C7-C8 -113°,0.000
2,C1-C2-C3-C4 -178°; C2-C3-C4-N5 -108°; C3-C4-C7-C8 -114°,0.006
3,C1-C2-C3-C4 179°; C2-C3-C4-N5 -115°; C3-C4-C7-C8 60°,0.006

## CCC/C(=N\C)c1ccc(Cl)cc1

conformer,shape,ΔE (eV)
1,C1-C2-C3-C4 180°; C2-C3-C4-N5 94°; C3-C4-C7-C8 3°,0.000
2,C1-C2-C3-C4 179°; C2-C3-C4-N5 83°; C3-C4-C7-C8 15°,0.005
3,C1-C2-C3-C4 65°; C2-C3-C4-N5 -108°; C3-C4-C7-C8 15°,0.011